**Bond dissociation enthalpy by substituent, calculated (gas phase, 298.15 K, ±0.6 kcal/mol)**

| substituent | molecule | product | bond dissociation enthalpy (kcal/mol) |
| --- | --- | --- | --- |
| isopropyl | CC(C)CC(=O)c1cccc(C(=O)O)c1 | CC(C)CC(=O)c1c[c]cc(C(=O)O)c1 + [H] | 113.1 |
| acetoxy | CC(=O)OCC(=O)c1cccc(C(=O)O)c1 | CC(=O)OCC(=O)c1c[c]cc(C(=O)O)c1 + [H] | 113.1 |
| methoxy | COCC(=O)c1cccc(C(=O)O)c1 | COCC(=O)c1c[c]cc(C(=O)O)c1 + [H] | 113.2 |
| mercapto | O=C(O)c1cccc(C(=O)CS)c1 | O=C(O)c1c[c]cc(C(=O)CS)c1 + [H] | 113.2 |
| acetyl | CC(=O)CC(=O)c1cccc(C(=O)O)c1 | CC(=O)CC(=O)c1c[c]cc(C(=O)O)c1 + [H] | 113.3 |
| hydroxy | O=C(O)c1cccc(C(=O)CO)c1 | O=C(O)c1c[c]cc(C(=O)CO)c1 + [H] | 113.3 |
| fluoro | O=C(O)c1cccc(C(=O)CF)c1 | O=C(O)c1c[c]cc(C(=O)CF)c1 + [H] | 113.3 |
| carboxy | O=C(O)CC(=O)c1cccc(C(=O)O)c1 | O=C(O)CC(=O)c1c[c]cc(C(=O)O)c1 + [H] | 113.5 |